Isomers, computed (gas phase, 298.15 K, from a machine-learned potential, ±0.9 kJ/mol)

**C8H13BO3**

{"isomer": "C=CC[C@@H](C=C)O/C=C/B(O)O", "enthalpy_above_the_lowest_of_these_kj_per_mol": 7.5}
{"isomer": "C=CC[C@@H](C=C)O/C=C\\B(O)O", "enthalpy_above_the_lowest_of_these_kj_per_mol": 0.0}

**C8H12O3**

{"isomer": "C=C(C)/C=C(/O)CCC(=O)O", "enthalpy_above_the_lowest_of_these_kj_per_mol": 13.0}
{"isomer": "C=C(C)/C=C(\\O)CCC(=O)O", "enthalpy_above_the_lowest_of_these_kj_per_mol": 0.0}

**C10H13N**

{"isomer": "CN(C)[C@@H]1C=CC2=CC=C[C@@H]21", "enthalpy_above_the_lowest_of_these_kj_per_mol": 6.1}
{"isomer": "CN(C)[C@@H]1C=CC2=CC=C[C@H]21", "enthalpy_above_the_lowest_of_these_kj_per_mol": 0.0}

**C9H11ClF3N3O2**

{"isomer": "OCC[C@@]1(Cl)NC[C@@H](OC(F)(F)F)c2[nH]cnc21", "enthalpy_above_the_lowest_of_these_kj_per_mol": 0.0}
{"isomer": "OCC[C@@]1(Cl)NC[C@H](OC(F)(F)F)c2[nH]cnc21", "enthalpy_above_the_lowest_of_these_kj_per_mol": 7.1}